Bond dissociation enthalpies, calculated (isolated molecules, 298.15 K, ±0.4 kcal/mol)

**CS(=O)C=CS**

{"bond": "C-H", "radicals_formed": "CS(=O)[C]=CS + [H]", "bond_dissociation_enthalpy_kcal_per_mol": 108.4}
{"bond": "C-H", "radicals_formed": "CS(=O)C=[C]S + [H]", "bond_dissociation_enthalpy_kcal_per_mol": 102.8}
{"bond": "C-H", "radicals_formed": "[CH2]S(=O)C=CS + [H]", "bond_dissociation_enthalpy_kcal_per_mol": 102.4}
{"bond": "C-S", "radicals_formed": "[CH]=CS(C)=O + [SH]", "bond_dissociation_enthalpy_kcal_per_mol": 86.6}
{"bond": "S-H", "radicals_formed": "CS(=O)C=C[S] + [H]", "bond_dissociation_enthalpy_kcal_per_mol": 82.2}
{"bond": "C-S", "radicals_formed": "C[S]=O + [CH]=CS", "bond_dissociation_enthalpy_kcal_per_mol": 65.0}
{"bond": "C-S", "radicals_formed": "[CH3] + O=[S]C=CS", "bond_dissociation_enthalpy_kcal_per_mol": 49.2}

**CSC=CB(O)O**

{"bond": "B-O", "radicals_formed": "CSC=C[B]O + [OH]", "bond_dissociation_enthalpy_kcal_per_mol": 147.6}
{"bond": "C-B", "radicals_formed": "[CH]=CSC + O[B]O", "bond_dissociation_enthalpy_kcal_per_mol": 118.3}
{"bond": "O-H", "radicals_formed": "CSC=CB([O])O + [H]", "bond_dissociation_enthalpy_kcal_per_mol": 115.4}
{"bond": "C-H", "radicals_formed": "CSC=[C]B(O)O + [H]", "bond_dissociation_enthalpy_kcal_per_mol": 103.9}
{"bond": "C-H", "radicals_formed": "CS[C]=CB(O)O + [H]", "bond_dissociation_enthalpy_kcal_per_mol": 101.4}
{"bond": "C-H", "radicals_formed": "[CH2]SC=CB(O)O + [H]", "bond_dissociation_enthalpy_kcal_per_mol": 94.2}
{"bond": "C-S", "radicals_formed": "C[S] + [CH]=CB(O)O", "bond_dissociation_enthalpy_kcal_per_mol": 84.8}
{"bond": "C-S", "radicals_formed": "[CH3] + OB(O)C=C[S]", "bond_dissociation_enthalpy_kcal_per_mol": 67.2}

**CSC=CCC(C)=O**

{"bond": "C-H", "radicals_formed": "CSC=[C]CC(C)=O + [H]", "bond_dissociation_enthalpy_kcal_per_mol": 108.7}
{"bond": "C-H", "radicals_formed": "CS[C]=CCC(C)=O + [H]", "bond_dissociation_enthalpy_kcal_per_mol": 103.7}
{"bond": "C-C", "radicals_formed": "[CH]=CSC + [CH2]C(C)=O", "bond_dissociation_enthalpy_kcal_per_mol": 96.2}
{"bond": "C-H", "radicals_formed": "[CH2]C(=O)CC=CSC + [H]", "bond_dissociation_enthalpy_kcal_per_mol": 96.2}
{"bond": "C-H", "radicals_formed": "[CH2]SC=CCC(C)=O + [H]", "bond_dissociation_enthalpy_kcal_per_mol": 94.3}
{"bond": "C-S", "radicals_formed": "C[S] + [CH]=CCC(C)=O", "bond_dissociation_enthalpy_kcal_per_mol": 86.0}
{"bond": "C-C", "radicals_formed": "CSC=CC[C]=O + [CH3]", "bond_dissociation_enthalpy_kcal_per_mol": 85.0}
{"bond": "C-H", "radicals_formed": "CSC=C[CH]C(C)=O + [H]", "bond_dissociation_enthalpy_kcal_per_mol": 77.8}
{"bond": "C-S", "radicals_formed": "[CH3] + CC(=O)CC=C[S]", "bond_dissociation_enthalpy_kcal_per_mol": 66.8}
{"bond": "C-C", "radicals_formed": "[CH2]C=CSC + C[C]=O", "bond_dissociation_enthalpy_kcal_per_mol": 66.2}